## Bond dissociation enthalpies, computed (gas phase, 298.15 K, machine-learned potential, ±1.9 kJ/mol)

### COCC(C)C(=O)O

bond: radicals formed | bond dissociation enthalpy (kJ/mol)
C-C: [CH2]OC + C[CH]C(=O)O | 330
C-O: methyl radical, [CH3] + CC(C[O])C(=O)O | 351
C-C: COC[CH]C(=O)O + methyl radical, [CH3] | 353
C-O: methoxy radical, C[O] + [CH2]C(C)C(=O)O | 361
C-H: COC[C](C)C(=O)O + hydrogen atom, [H] | 382
C-C: C[CH]COC + O=[C]O | 385
C-H: CO[CH]C(C)C(=O)O + hydrogen atom, [H] | 401
C-H: [CH2]OCC(C)C(=O)O + hydrogen atom, [H] | 404
C-H: [CH2]C(COC)C(=O)O + hydrogen atom, [H] | 429
C-O: COCC(C)[C]=O + hydroxyl radical, [OH] | 457
O-H: COCC(C)C([O])=O + hydrogen atom, [H] | 457

### COC(=O)C=CN(C)C

C-N: C[N]C=CC(=O)OC + methyl radical, [CH3] | 301
C-O: methyl radical, [CH3] + CN(C)C=CC([O])=O | 360
C-H: [CH2]N(C)C=CC(=O)OC + hydrogen atom, [H] | 381
C-O: methoxy radical, C[O] + CN(C)C=C[C]=O | 410
C-H: [CH2]OC(=O)C=CN(C)C + hydrogen atom, [H] | 411
C-N: [CH]=CC(=O)OC + C[N]C | 427
C-H: COC(=O)C=[C]N(C)C + hydrogen atom, [H] | 448
C-C: CO[C]=O + [CH]=CN(C)C | 467
C-H: COC(=O)[C]=CN(C)C + hydrogen atom, [H] | 478

### O=C1CC([SiH3])CO1

C-Si: O=C1C[CH]CO1 + [SiH3] | 346
Si-H: O=C1CC([SiH2])CO1 + hydrogen atom, [H] | 387
C-H: O=C1[CH]C([SiH3])CO1 + hydrogen atom, [H] | 391
C-H: O=C1C[C]([SiH3])CO1 + hydrogen atom, [H] | 393
C-H: O=C1CC([SiH3])[CH]O1 + hydrogen atom, [H] | 403